Computed heats of reaction (isolated molecules, 298.15 K, from a machine-learned potential, ±0.02 eV)

| reaction | ΔH (eV) |
| --- | --- |
| CP(C)CC(O)O + ClCl ⇌ CP(C)C(Cl)C(O)O + Cl | -1.234 |
| CP(C)CC(O)O + C ⇌ CC(O)O + CP(C)C | 0.114 |
| CP(C)CC(O)O ⇌ CP(C)CC(=O)O + [H][H] | 0.077 |
| CP(C)CC(O)O + C ⇌ CCP(C)C + OCO | 0.417 |